**Calculated bond strengths (gas phase, 298.15 K, some bonds left out, from a machine-learned potential, ±2 kJ/mol)**

**OB(OCCl)n1ncnn1**

| bond | radicals formed | bond dissociation enthalpy (kJ/mol) |
| --- | --- | --- |
| C-Cl | [CH2]OB(O)n1ncnn1 + [Cl] | 344 |
| C-O | [O]B(O)n1ncnn1 + [CH2]Cl | 401 |
| C-H | OB(O[CH]Cl)n1ncnn1 + [H] | 409 |
| C-H | OB(OCCl)n1n[c]nn1 + [H] | 509 |
| O-H | [O]B(OCCl)n1ncnn1 + [H] | 515 |
| B-N | O[B]OCCl + C1=N[N]N=N1 | 563 |
| B-O | O[B]n1ncnn1 + [O]CCl | 576 |
| B-O | [OH] + ClCO[B]n1ncnn1 | 644 |

**OC#Cc1nsc(CCl)n1**

| bond | radicals formed | bond dissociation enthalpy (kJ/mol) |
| --- | --- | --- |
| O-H | [O]C#Cc1nsc(CCl)n1 + [H] | 287 |
| C-Cl | [CH2]c1nc(C#CO)ns1 + [Cl] | 296 |
| C-H | OC#Cc1nsc([CH]Cl)n1 + [H] | 362 |
| C-C | OC#Cc1n[c]sn1 + [CH2]Cl | 425 |
| C-O | [OH] + [C]#Cc1nsc(CCl)n1 | 519 |
| C-C | [C]#CO + ClCc1n[c]ns1 | 556 |

**OC(=CCl)c1nccs1**

| bond | radicals formed | bond dissociation enthalpy (kJ/mol) |
| --- | --- | --- |
| O-H | [O]C(=CCl)c1nccs1 + [H] | 346 |
| C-Cl | [CH]=C(O)c1nccs1 + [Cl] | 407 |
| C-O | [OH] + ClC=[C]c1nccs1 | 447 |
| C-H | OC(=[C]Cl)c1nccs1 + [H] | 469 |
| C-H | OC(=CCl)c1n[c]cs1 + [H] | 480 |
| C-H | OC(=CCl)c1nc[c]s1 + [H] | 497 |
| C-C | O[C]=CCl + [c]1nccs1 | 499 |

**OC(=Cc1nncs1)OC1CNc2ccccc21**

| bond | radicals formed | bond dissociation enthalpy (kJ/mol) |
| --- | --- | --- |
| C-O | [O]C(O)=Cc1nncs1 + [CH]1CNc2ccccc21 | 169 |
| O-H | [O]C(=Cc1nncs1)OC1CNc2ccccc21 + [H] | 310 |
| N-H | OC(=Cc1nncs1)OC1C[N]c2ccccc21 + [H] | 358 |
| C-H | OC(=Cc1nncs1)O[C]1CNc2ccccc21 + [H] | 368 |
| C-H | OC(=Cc1nncs1)OC1[CH]Nc2ccccc21 + [H] | 377 |
| C-O | O[C]=Cc1nncs1 + [O]C1CNc2ccccc21 | 453 |
| C-H | OC(=Cc1nncs1)OC1CNc2c[c]ccc21 + [H] | 471 |
| C-H | OC(=Cc1nncs1)OC1CNc2ccc[c]c21 + [H] | 475 |
| C-H | OC(=Cc1nncs1)OC1CNc2cc[c]cc21 + [H] | 476 |
| C-H | OC(=Cc1nncs1)OC1CNc2[c]cccc21 + [H] | 476 |
| C-H | OC(=Cc1nn[c]s1)OC1CNc2ccccc21 + [H] | 478 |
| C-H | OC(=[C]c1nncs1)OC1CNc2ccccc21 + [H] | 497 |
| C-O | [OH] + [C](=Cc1nncs1)OC1CNc2ccccc21 | 503 |
| C-C | [CH]=C(O)OC1CNc2ccccc21 + [c]1nncs1 | 564 |

**OC(Br)Oc1cnc[nH]1**

| bond | radicals formed | bond dissociation enthalpy (kJ/mol) |
| --- | --- | --- |
| C-O | O[CH]Br + [O]c1cnc[nH]1 | 216 |
| C-Br | O[CH]Oc1cnc[nH]1 + [Br] | 287 |
| N-H | OC(Br)OC1=CN=C[N]1 + [H] | 367 |
| C-H | O[C](Br)Oc1cnc[nH]1 + [H] | 401 |
| C-O | [OH] + Br[CH]Oc1cnc[nH]1 | 419 |
| C-H | OC(Br)Oc1cn[c][nH]1 + [H] | 486 |
| C-H | OC(Br)Oc1[c]nc[nH]1 + [H] | 487 |

**OC(C1CCCC1)C1CCCOC1**

| bond | radicals formed | bond dissociation enthalpy (kJ/mol) |
| --- | --- | --- |
| C-C | O[CH]C1CCCOC1 + [CH]1CCCC1 | 337 |
| C-C | O[CH]C1CCCC1 + [CH]1CCCOC1 | 361 |
| C-H | O[C](C1CCCC1)C1CCCOC1 + [H] | 392 |
| C-O | [OH] + [CH](C1CCCC1)C1CCCOC1 | 395 |
| C-H | OC([C]1CCCC1)C1CCCOC1 + [H] | 395 |
| C-H | OC(C1CCCC1)C1CC[CH]OC1 + [H] | 402 |
| C-H | OC(C1C[CH]CC1)C1CCCOC1 + [H] | 402 |
| C-H | OC(C1[CH]OCCC1)C1CCCC1 + [H] | 403 |
| C-H | OC(C1[CH]CCC1)C1CCCOC1 + [H] | 403 |
| C-H | OC([C]1CCCOC1)C1CCCC1 + [H] | 407 |
| C-H | OC(C1[CH]CCOC1)C1CCCC1 + [H] | 411 |
| C-H | OC(C1CCCC1)C1C[CH]COC1 + [H] | 416 |
| O-H | [O]C(C1CCCC1)C1CCCOC1 + [H] | 439 |

**OC(C1CCCC1)C1CCSc2ccccc21**

| bond | radicals formed | bond dissociation enthalpy (kJ/mol) |
| --- | --- | --- |
| C-C | O[CH]C1CCCC1 + [CH]1CCSc2ccccc21 | 303 |
| C-C | O[CH]C1CCSc2ccccc21 + [CH]1CCCC1 | 348 |
| C-H | OC([C]1CCSc2ccccc21)C1CCCC1 + [H] | 359 |
| C-H | OC(C1CCCC1)C1C[CH]Sc2ccccc21 + [H] | 378 |
| C-H | O[C](C1CCCC1)C1CCSc2ccccc21 + [H] | 392 |
| C-H | OC([C]1CCCC1)C1CCSc2ccccc21 + [H] | 393 |
| C-O | [OH] + [CH](C1CCCC1)C1CCSc2ccccc21 | 402 |
| C-H | OC(C1[CH]CCC1)C1CCSc2ccccc21 + [H] | 403 |
| C-H | OC(C1C[CH]CC1)C1CCSc2ccccc21 + [H] | 405 |
| C-H | OC(C1CCCC1)C1[CH]CSc2ccccc21 + [H] | 412 |
| O-H | [O]C(C1CCCC1)C1CCSc2ccccc21 + [H] | 441 |
| C-H | OC(C1CCCC1)C1CCSc2ccc[c]c21 + [H] | 469 |
| C-H | OC(C1CCCC1)C1CCSc2c[c]ccc21 + [H] | 472 |
| C-H | OC(C1CCCC1)C1CCSc2[c]cccc21 + [H] | 473 |
| C-H | OC(C1CCCC1)C1CCSc2cc[c]cc21 + [H] | 474 |